Computed electron affinities of radicals (gas phase, 298.15 K, from a machine-learned potential, ±1.9 kJ/mol)

radical	anion	electron affinity (kJ/mol)
CC(C)(Cl)C[NH]	CC(C)(Cl)C[NH-]	115
CC(C)(C[O])CF	CC(C)(C[O-])CF	208
CC(C)(C[O])CCN	CC(C)(C[O-])CCN	216
CC(C)(Cl)CC[O]	CC(C)(Cl)CC[O-]	217
CC(C)(C[O])CCl	CC(C)(C[O-])CCl	218
CC(C)(C[S])C(F)(F)F	CC(C)(C[S-])C(F)(F)F	232
CC(C)(C[O])CO	CC(C)(C[O-])CO	255
CC(C)(C[S])C(N)=O	CC(C)(C[S-])C(N)=O	257
CC(C)(CO)CC[O]	CC(C)(CO)CC[O-]	265
CC(C)(C[O])CCO	CC(C)(C[O-])CCO	271
CC(C)(C[S])C(=O)O	CC(C)(C[S-])C(=O)O	281
CC(C)(CS)C([NH])=O	CC(C)(CS)C([NH-])=O	309
CC(C)(CS)C([O])=O	CC(C)(CS)C(=O)[O-]	358